Computed molecules in contact (gas phase, best geometry found, against the relaxed molecules far apart, ±0.4 kJ/mol):

pair	energy gained on contact (kJ/mol)	closest contact
[SiH3]CC1CC1 with methanethiol, CS	12.6	H···H 2.45 Å
CSCC(F)F with water, O	15.3	S···H 2.44 Å
C[S@@](=O)N1CC1 with benzene, c1ccccc1	15.8	O···H 2.67 Å
CC/C=C/CO with chloromethane, CCl	15.9	O···H 2.41 Å
C=C(C)CC=N with methylamine, CN	18.5	H···N 2.17 Å
CBO with toluene, Cc1ccccc1	20.2	H···C 2.49 Å
tetramethylammonium, C[N+](C)(C)C with hydrogen sulfide, S	23.5	H···S 2.94 Å
BC[S@@](C)=O with bromomethane, CBr	24.1	O···H 2.18 Å

21
[SiH3]CC1CC1 and CS, energy gained on contact 12.6 kJ/mol
Si 1.5284 1.8572 0.3158
C -0.2575 1.7470 0.8648
C -0.9277 0.4773 0.3934
C -2.1000 -0.0773 1.1491
C -0.7688 -0.7799 1.2004
H 1.6077 1.8166 -1.1607
H 2.1550 3.1107 0.7837
H 2.3007 0.7143 0.8473
H -0.2907 1.7941 1.9572
H -0.7997 2.6243 0.5023
H -0.9611 0.3355 -0.6796
H -2.4184 0.4609 2.0301
H -2.8917 -0.5481 0.5867
H -0.1991 -0.7110 2.1164
H -0.6815 -1.7175 0.6723
C 1.1591 -1.5283 -1.9202
S -0.4671 -2.1441 -2.4205
H 1.1971 -1.3433 -0.8504
H 1.2998 -0.5855 -2.4425
H 1.9452 -2.2154 -2.2168
H -0.4300 -3.2873 -1.7289

15
CSCC(F)F and O, energy gained on contact 15.3 kJ/mol
C -2.1603 0.4282 0.0026
S -0.9731 -0.8591 -0.4225
C 0.3840 0.2168 -0.9450
C 1.6904 -0.5287 -0.8880
F 2.6795 0.2795 -1.3516
F 1.6497 -1.6155 -1.7040
H -1.7607 1.0702 0.7846
H -2.4154 1.0170 -0.8751
H -3.0544 -0.0714 0.3667
H 0.4495 1.0577 -0.2566
H 0.2257 0.5747 -1.9610
H 1.9571 -0.8589 0.1133
O 0.6215 0.0712 2.2248
H 0.6620 -0.2225 3.1353
H 0.0446 -0.5591 1.7768

25
C[S@@](=O)N1CC1 and c1ccccc1, energy gained on contact 15.8 kJ/mol
C 1.7318 -3.5756 0.7836
S 1.4078 -1.9363 0.1455
O 0.1261 -2.0460 -0.5807
N 1.1853 -1.2544 1.6888
C -0.1919 -1.2754 2.2057
C 0.3995 -0.0139 1.7051
H 1.8756 -4.2252 -0.0759
H 2.6226 -3.5502 1.4053
H 0.8604 -3.8908 1.3544
H -0.9348 -1.7387 1.5692
H -0.2628 -1.4634 3.2660
H 0.0269 0.3546 0.7578
H 0.7661 0.7263 2.3998
C -1.6556 2.9600 -0.8668
C -0.3468 3.2939 -1.1982
C 0.5059 2.3261 -1.7230
C 0.0508 1.0254 -1.9101
C -1.2586 0.6897 -1.5769
C -2.1116 1.6582 -1.0583
H -2.3188 3.7113 -0.4612
H 0.0074 4.3045 -1.0506
H 1.5231 2.5862 -1.9810
H 0.7120 0.2643 -2.2997
H -1.5920 -0.3301 -1.7005
H -3.1286 1.3995 -0.7984